Acidities of CS(=O)CCCB(O)O, calculated (gas phase, 298.15 K, ±0.02 eV)

ion formed: atom, deprotonation enthalpy (eV)
CS(=O)CCCB([O-])O: O, 15.383
[CH2-]S(=O)CCCB(O)O: C, 15.763
CS(=O)[CH-]CCB(O)O: C, 15.910